## Computed conformers of CS(=O)(=O)C/C=N/CC(F)(F)F (gas phase, atoms numbered as in the SMILES, hydrogens last, from a machine-learned potential, ±0.1 kcal/mol)

| conformer | shape | ΔE (kcal/mol) |
| --- | --- | --- |
| 1 | C1-S2-C5-C6 67°; S2-C5-C6-N7 -107°; C6-N7-C8-C9 -122°; N7-C8-C9-F10 -62° | 0.00 |
| 2 | C1-S2-C5-C6 72°; S2-C5-C6-N7 -102°; C6-N7-C8-C9 124°; N7-C8-C9-F10 180° | 0.69 |
| 3 | C1-S2-C5-C6 179°; S2-C5-C6-N7 123°; C6-N7-C8-C9 -123°; N7-C8-C9-F10 61° | 2.38 |